Molecules in contact (computed, isolated molecules, best geometry found, against the relaxed molecules far apart, from a machine-learned potential, ±0.1 kcal/mol):

{"pair": "CC[C@@H](C)F with acetic acid (CC(=O)O)", "interaction_energy_kcal_per_mol": -4.2, "closest_contact": "F···H 1.85 Å"}
{"pair": "chloride ([Cl-]) with naphthalene (c1ccc2ccccc2c1)", "interaction_energy_kcal_per_mol": -12.0, "closest_contact": "Cl···H 2.52 Å"}
{"pair": "CSCN=C=S with pyrrole (c1cc[nH]c1)", "interaction_energy_kcal_per_mol": -6.8, "closest_contact": "S···H 2.57 Å"}
{"pair": "chloroform (ClC(Cl)Cl) with hydrogen ([H][H])", "interaction_energy_kcal_per_mol": -0.8, "closest_contact": "H···H 2.53 Å"}
{"pair": "thiophene (c1ccsc1) with toluene (Cc1ccccc1)", "interaction_energy_kcal_per_mol": -4.2, "closest_contact": "H···C 3.07 Å"}
{"pair": "ethylene oxide (C1CO1) with carbon dioxide (O=C=O)", "interaction_energy_kcal_per_mol": -3.4, "closest_contact": "H···O 2.76 Å"}
{"pair": "c1cnc[nH]1 with tetrahydrofuran (C1CCOC1)", "interaction_energy_kcal_per_mol": -8.0, "closest_contact": "H···O 1.86 Å"}
{"pair": "O=[N+]([O-])CBr with pyridine (c1ccncc1)", "interaction_energy_kcal_per_mol": -7.1, "closest_contact": "H···N 2.43 Å"}
{"pair": "O=S(=O)(O)CCl with acetone (CC(C)=O)", "interaction_energy_kcal_per_mol": -12.1, "closest_contact": "H···O 1.62 Å"}
{"pair": "C[C@@H](O)S with methanol (CO)", "interaction_energy_kcal_per_mol": -8.3, "closest_contact": "H···O 1.85 Å"}
{"pair": "CCC(Cl)=C=O with N-methylacetamide (CNC(C)=O)", "interaction_energy_kcal_per_mol": -6.7, "closest_contact": "H···O 2.43 Å"}
{"pair": "COCC#[N+][O-] with dimethylamine (CNC)", "interaction_energy_kcal_per_mol": -5.3, "closest_contact": "H···N 2.45 Å"}

22
CC[C@@H](C)F and CC(=O)O, interaction energy -4.2 kcal/mol
C -0.064 -2.088 -2.242
C 1.081 -2.306 -1.262
C 1.282 -1.171 -0.280
C 1.488 0.190 -0.895
F 0.129 -1.106 0.539
H -0.990 -1.870 -1.712
H 0.140 -1.264 -2.923
H -0.222 -2.981 -2.843
H 2.022 -2.445 -1.799
H 0.910 -3.215 -0.684
H 2.100 -1.411 0.399
H 1.648 0.938 -0.121
H 0.621 0.481 -1.485
H 2.362 0.170 -1.545
C -1.809 3.113 2.479
C -1.715 1.745 1.873
O -2.649 1.074 1.517
O -0.437 1.342 1.761
H -2.850 3.371 2.636
H -1.264 3.140 3.419
H -1.346 3.835 1.808
H -0.435 0.458 1.360

19
[Cl-] and c1ccc2ccccc2c1, interaction energy -12.0 kcal/mol
Cl 4.297 -0.868 -0.868
C 1.091 1.861 1.179
C -0.267 2.139 1.457
C -1.257 1.322 0.973
C -0.932 0.188 0.188
C -1.924 -0.682 -0.331
C -1.567 -1.770 -1.086
C -0.206 -2.039 -1.358
C 0.780 -1.218 -0.872
C 0.433 -0.087 -0.088
C 1.442 0.772 0.422
H 1.860 2.516 1.568
H -0.526 3.003 2.056
H -2.299 1.532 1.185
H -2.966 -0.474 -0.120
H -2.332 -2.428 -1.477
H 0.059 -2.901 -1.956
H 1.837 -1.395 -1.062
H 2.476 0.529 0.189

21
CSCN=C=S and c1cc[nH]c1, interaction energy -6.8 kcal/mol
C -0.215 1.475 -0.858
S -1.610 0.657 -1.646
C -2.903 1.148 -0.499
N -2.799 0.526 0.789
C -2.515 -0.421 1.442
S -2.163 -1.629 2.408
H -0.064 1.098 0.150
H 0.666 1.224 -1.443
H -0.359 2.553 -0.851
H -3.853 0.867 -0.948
H -2.887 2.226 -0.357
C 2.869 -0.324 0.289
C 2.432 -1.018 -0.873
C 1.241 -1.628 -0.559
N 0.946 -1.331 0.742
C 1.928 -0.538 1.268
H 3.769 0.255 0.398
H 2.935 -1.072 -1.822
H 0.582 -2.238 -1.151
H 0.118 -1.625 1.232
H 1.883 -0.205 2.290